**Electron affinities of radicals (computed, isolated molecules, 298.15 K, ±2 kJ/mol)**

radical: anion | electron affinity (kJ/mol)
[O]N1CCOC(Cc2ccccc2)C1: [O-]N1CCOC(Cc2ccccc2)C1 | 80
[O]N1CCOC(Br)C1: [O-]N1CCOC(Br)C1 | 104
[O]CN1CCOCC1: [O-]CN1CCOCC1 | 214
[O]CN1CCOC(c2ccccc2)C1: [O-]CN1CCOC(c2ccccc2)C1 | 225